# Enthalpies of homolysis, computed (isolated molecules, 298.15 K, some bonds left out, machine-learned potential, ±0.02 eV)

## N#CN1CCN(S)CC1

bond,radicals formed,enthalpy of homolysis (eV)
C-N,[C]#N + SN1CC[N]CC1,4.787
N-S,N#CN1CC[N]CC1 + sulfanyl radical ([SH]),2.720
C-H,N#CN1[CH]CN(S)CC1 + hydrogen atom ([H]),4.158
C-H,N#CN1C[CH]N(S)CC1 + hydrogen atom ([H]),4.121
S-H,N#CN1CCN([S])CC1 + hydrogen atom ([H]),3.096

## SCN=CCCl

bond,radicals formed,enthalpy of homolysis (eV)
C-S,sulfanyl radical ([SH]) + [CH2]N=CCCl,2.684
C-N,[CH2]S + [N]=CCCl,3.024
C-C,[CH]=NCS + [CH2]Cl,3.823
C-Cl,[CH2]C=NCS + chlorine atom ([Cl]),3.098
S-H,[S]CN=CCCl + hydrogen atom ([H]),3.795
C-H,S[CH]N=CCCl + hydrogen atom ([H]),3.524
C-H,SCN=[C]CCl + hydrogen atom ([H]),4.325
C-H,SCN=C[CH]Cl + hydrogen atom ([H]),3.755

## CC(=O)ONCCC#N

bond,radicals formed,enthalpy of homolysis (eV)
C-C,methyl radical ([CH3]) + N#CCCNO[C]=O,4.156
C-O,acetyl radical (C[C]=O) + N#CCCN[O],3.028
N-O,CC([O])=O + N#CCC[NH],2.468
C-N,CC(=O)O[NH] + [CH2]CC#N,3.316
C-C,[CH2]NOC(C)=O + [CH2]C#N,3.453
C-C,[CH2]CNOC(C)=O + [C]#N,5.266
C-H,[CH2]C(=O)ONCCC#N + hydrogen atom ([H]),4.298
N-H,CC(=O)O[N]CCC#N + hydrogen atom ([H]),3.888
C-H,CC(=O)ON[CH]CC#N + hydrogen atom ([H]),4.150
C-H,CC(=O)ONC[CH]C#N + hydrogen atom ([H]),4.043

## Sc1cccnc1Br

bond,radicals formed,enthalpy of homolysis (eV)
C-S,sulfanyl radical ([SH]) + Brc1[c]cccn1,3.860
C-Br,Sc1[c]nccc1 + bromine atom ([Br]),3.352
S-H,[S]c1cccnc1Br + hydrogen atom ([H]),3.607
C-H,Sc1[c]ccnc1Br + hydrogen atom ([H]),4.891
C-H,Sc1c[c]cnc1Br + hydrogen atom ([H]),4.943
C-H,Sc1cc[c]nc1Br + hydrogen atom ([H]),4.725

## C=CCCC(=O)C=CO

bond,radicals formed,enthalpy of homolysis (eV)
C-C,vinyl radical ([CH]=C) + [CH2]CC(=O)C=CO,4.348
C-C,allyl radical ([CH2]C=C) + [CH2]C(=O)C=CO,2.995
C-C,[CH2]CC=C + O=[C]C=CO,3.839
C-C,C=CCC[C]=O + [CH]=CO,4.660
C-O,[CH]=CC(=O)CCC=C + hydroxyl radical ([OH]),5.189
C-H,[CH]=CCCC(=O)C=CO + hydrogen atom ([H]),4.801
C-H,C=[C]CCC(=O)C=CO + hydrogen atom ([H]),4.680
C-H,C=C[CH]CC(=O)C=CO + hydrogen atom ([H]),3.719
C-H,C=CC[CH]C(=O)C=CO + hydrogen atom ([H]),3.982
C-H,C=CCCC(=O)[C]=CO + hydrogen atom ([H]),5.041
O-H,C=CCCC(=O)C=C[O] + hydrogen atom ([H]),4.095

## OCc1noc(Br)n1

bond,radicals formed,enthalpy of homolysis (eV)
C-O,hydroxyl radical ([OH]) + [CH2]c1noc(Br)n1,3.643
C-C,[CH2]O + Brc1n[c]no1,4.685
C-Br,OCc1n[c]on1 + bromine atom ([Br]),3.632
O-H,[O]Cc1noc(Br)n1 + hydrogen atom ([H]),4.665
C-H,O[CH]c1noc(Br)n1 + hydrogen atom ([H]),3.618

## NCC(=O)OCC1CC1

bond,radicals formed,enthalpy of homolysis (eV)
C-N,amino radical ([NH2]) + [CH2]C(=O)OCC1CC1,3.576
C-C,[CH2]N + O=[C]OCC1CC1,3.741
C-O,NC[C]=O + [O]CC1CC1,4.304
C-C,[CH2]OC(=O)CN + [CH]1CC1,4.288
N-H,[NH]CC(=O)OCC1CC1 + hydrogen atom ([H]),4.354
C-H,N[CH]C(=O)OCC1CC1 + hydrogen atom ([H]),3.510
C-H,NCC(=O)O[CH]C1CC1 + hydrogen atom ([H]),4.179
C-H,NCC(=O)OC[C]1CC1 + hydrogen atom ([H]),4.654
C-H,NCC(=O)OCC1[CH]C1 + hydrogen atom ([H]),4.723

## CC(=N)C1CO1

bond,radicals formed,enthalpy of homolysis (eV)
C-C,methyl radical ([CH3]) + N=[C]C1CO1,3.969
C-C,C[C]=N + [CH]1CO1,4.101
C-H,[CH2]C(=N)C1CO1 + hydrogen atom ([H]),4.026
N-H,CC(=[N])C1CO1 + hydrogen atom ([H]),4.000
C-H,CC(=N)[C]1CO1 + hydrogen atom ([H]),4.253
C-H,CC(=N)C1[CH]O1 + hydrogen atom ([H]),4.545